# Calculated reaction enthalpies from bond strengths (isolated molecules, 298.15 K, bond dissociation enthalpies in kcal/mol, machine-learned potential, ±0.6 kcal/mol)

CC(=O)NCNC(=O)C(N)C(C)C + methane, C -> CC(=O)NCNC(=O)C(N)C(C)(C)C + hydrogen, [H][H]; broken C-H in CC(=O)NCNC(=O)C(N)C(C)C 97.4, C-H in methane, C 104.7; formed C-C in CC(=O)NCNC(=O)C(N)C(C)(C)C 86.8, H-H in hydrogen, [H][H] 104.1; ΔH 202.1 - 190.9 = 11.2 kcal/mol